Reaction enthalpies from bond strengths, calculated (isolated molecules, 298.15 K, bond dissociation enthalpies in kJ/mol, ±2 kJ/mol):

Cc1cccc2cc(Cl)[nH]c12 + [H][H] → Clc1cc2ccccc2[nH]1 + C: ΔH -38.8 kJ/mol
  broken: C-C in Cc1cccc2cc(Cl)[nH]c12 439.6, H-H in [H][H] 435.4
  formed: C-H in Clc1cc2ccccc2[nH]1 475.8, C-H in C 438.0